# Computed proton affinities (isolated molecules, 298.15 K, from a machine-learned potential, ±0.03 eV)

## C[Si](C)(C)c1ccc(C(N)=O)c2cnccc12

ion formed: atom, proton affinity (eV)
- C[Si](C)(C)c1ccc(C(N)=O)c2c[nH+]ccc12: N, 10.154
- C[Si](C)(C)c1ccc(C(N)=[OH+])c2cnccc12: O, 9.271

## C[Si](C)(C)c1ccc(C(N)=O)cc1N

- C[Si](C)(C)c1ccc(C(N)=[OH+])cc1N: O, 9.483
- C[Si](C)(C)c1ccc(C(N)=O)cc1[NH3+]: N, 9.303

## C[Si](C)(C)c1ccc(CO)c2ccc(CN)c(Br)c12

- C[Si](C)(C)c1ccc(CO)c2ccc(C[NH3+])c(Br)c12: N, 9.780
- C[Si](C)(C)c1ccc(C[OH2+])c2ccc(CN)c(Br)c12: O, 8.479